**Conformers, computed (gas phase, atoms numbered as in the SMILES, hydrogens last, ±0.004 eV)**

C[C@H]1CCC(=O)[C@H](C(C)(C)C)C1:

| conformer | shape | energy above the lowest (eV) |
| --- | --- | --- |
| 1 | C5-C7-C8-C9 175° | 0.000 |
| 2 | C5-C7-C8-C9 177° | 0.073 |
| 3 | C5-C7-C8-C9 -59° | 0.105 |
| 4 | C5-C7-C8-C9 -49° | 0.149 |
| 5 | C5-C7-C8-C9 -64° | 0.161 |

C1=C(C2CC2)[C@H](C2CC2)CC1:

| conformer | shape | energy above the lowest (eV) |
| --- | --- | --- |
| 1 | C1-C2-C3-C4 -91°; C2-C6-C7-C8 158° | 0.000 |
| 2 | C1-C2-C3-C4 23°; C2-C6-C7-C8 159° | 0.004 |
| 3 | C1-C2-C3-C4 90°; C2-C6-C7-C8 -145° | 0.041 |
| 4 | C1-C2-C3-C4 -54°; C2-C6-C7-C8 37° | 0.049 |
| 5 | C1-C2-C3-C4 -8°; C2-C6-C7-C8 -36° | 0.108 |